## Conformers, calculated (isolated molecules, atoms numbered as in the SMILES, hydrogens last, ±0.4 kJ/mol)

### NC(=O)c1cccnc1

conformer: shape, energy above the lowest (kJ/mol)
- 1: H10-N1-C2-O3 -161°; N1-C2-C4-C5 -163°, 0.00
- 2: H10-N1-C2-O3 -159°; N1-C2-C4-C5 21°, 3.61

### NC(=O)c1cccnc1C(F)F

- 1: H13-N1-C2-O3 173°; N1-C2-C4-C5 -139°; N8-C9-C10-F11 109°, 0.00
- 2: H13-N1-C2-O3 -165°; N1-C2-C4-C5 -146°; N8-C9-C10-F11 -21°, 8.30
- 3: H13-N1-C2-O3 10°; N1-C2-C4-C5 -43°; N8-C9-C10-F11 3°, 10.73
- 4: H13-N1-C2-O3 12°; N1-C2-C4-C5 -63°; N8-C9-C10-F11 -101°, 13.98
- 5: H13-N1-C2-O3 -6°; N1-C2-C4-C5 -128°; N8-C9-C10-F11 -12°, 22.84

### NC(=O)c1cccnc1[C@H]1CO1

- 1: H13-N1-C2-O3 -169°; N1-C2-C4-C5 -151°; N8-C9-C10-C11 31°; hydrogen bond N1-H···O12 2.01 Å, 0.00
- 2: H13-N1-C2-O3 159°; N1-C2-C4-C5 -45°; N8-C9-C10-C11 39°, 14.54
- 3: H13-N1-C2-O3 -160°; N1-C2-C4-C5 135°; N8-C9-C10-C11 86°, 15.48
- 4: H13-N1-C2-O3 -7°; N1-C2-C4-C5 36°; N8-C9-C10-C11 -110°, 21.55
- 5: H13-N1-C2-O3 -169°; N1-C2-C4-C5 -137°; N8-C9-C10-C11 -134°, 23.81